Conformers (computed, gas phase, atoms numbered as in the SMILES, hydrogens last, ±0.1 kcal/mol)

C=C[C@@H](CCl)O/C=C\N

conformer: shape | energy above the lowest (kcal/mol)
- 1: C1-C2-C3-C4 -109°; C2-C3-C4-Cl5 -172°; C2-C3-O6-C7 83°; C3-O6-C7-C8 130°; C7-C8-N9-H18 -19° | 0.00
- 2: C1-C2-C3-C4 118°; C2-C3-C4-Cl5 -175°; C2-C3-O6-C7 76°; C3-O6-C7-C8 132°; C7-C8-N9-H18 -147° | 0.08
- 3: C1-C2-C3-C4 111°; C2-C3-C4-Cl5 59°; C2-C3-O6-C7 166°; C3-O6-C7-C8 130°; C7-C8-N9-H18 -148° | 0.58
- 4: C1-C2-C3-C4 121°; C2-C3-C4-Cl5 -65°; C2-C3-O6-C7 70°; C3-O6-C7-C8 158°; C7-C8-N9-H18 19° | 0.80
- 5: C1-C2-C3-C4 113°; C2-C3-C4-Cl5 -71°; C2-C3-O6-C7 163°; C3-O6-C7-C8 136°; C7-C8-N9-H18 149° | 0.84

CC(=O)[C@@H](O)S(C)(=O)=O

- 1: C1-C2-C4-O5 176°; C2-C4-O5-H14 11°; C2-C4-S6-C7 -168°; hydrogen bond O5-H···O3 1.95 Å | 0.00
- 2: C1-C2-C4-O5 160°; C2-C4-O5-H14 14°; C2-C4-S6-C7 -72°; hydrogen bond O5-H···O3 1.99 Å | 1.28
- 3: C1-C2-C4-O5 -18°; C2-C4-O5-H14 162°; C2-C4-S6-C7 78°; hydrogen bond O5-H···O9 2.23 Å | 2.27

C=C[C@@H](C[C@H](C=C)c1ccc(C)cc1)SC

- 1: C1-C2-C3-C4 126°; C2-C3-C4-C5 -175°; C3-C4-C5-C6 179°; C4-C5-C6-C7 -1°; C4-C5-C8-C9 72° | 0.00
- 2: C1-C2-C3-C4 126°; C2-C3-C4-C5 -176°; C3-C4-C5-C6 -177°; C4-C5-C6-C7 -131°; C4-C5-C8-C9 -121° | 0.31
- 3: C1-C2-C3-C4 129°; C2-C3-C4-C5 -65°; C3-C4-C5-C6 -65°; C4-C5-C6-C7 116°; C4-C5-C8-C9 -120° | 0.81
- 4: C1-C2-C3-C4 -11°; C2-C3-C4-C5 -176°; C3-C4-C5-C6 -179°; C4-C5-C6-C7 113°; C4-C5-C8-C9 62° | 1.04
- 5: C1-C2-C3-C4 115°; C2-C3-C4-C5 -177°; C3-C4-C5-C6 -177°; C4-C5-C6-C7 -3°; C4-C5-C8-C9 70° | 2.07

O=C(/C=C/[SiH3])OCCCl

- 1: O1-C2-C3-C4 0°; O1-C2-O6-C7 -1°; C2-O6-C7-C8 81°; O6-C7-C8-Cl9 175° | 0.00
- 2: O1-C2-C3-C4 0°; O1-C2-O6-C7 0°; C2-O6-C7-C8 78°; O6-C7-C8-Cl9 64° | 0.06
- 3: O1-C2-C3-C4 -1°; O1-C2-O6-C7 1°; C2-O6-C7-C8 178°; O6-C7-C8-Cl9 -67° | 0.42
- 4: O1-C2-C3-C4 0°; O1-C2-O6-C7 0°; C2-O6-C7-C8 180°; O6-C7-C8-Cl9 -180° | 0.44
- 5: O1-C2-C3-C4 -177°; O1-C2-O6-C7 1°; C2-O6-C7-C8 79°; O6-C7-C8-Cl9 63° | 0.53

C[Si](C)(C)c1cc(CN)ccn1

- 1: C1-Si2-C5-C6 121°; C6-C7-C8-N9 152°; C7-C8-N9-H25 174° | 0.00
- 2: C1-Si2-C5-C6 0°; C6-C7-C8-N9 36°; C7-C8-N9-H25 67° | 0.10
- 3: C1-Si2-C5-C6 65°; C6-C7-C8-N9 28°; C7-C8-N9-H25 68° | 0.97
- 4: C1-Si2-C5-C6 176°; C6-C7-C8-N9 151°; C7-C8-N9-H25 -68° | 1.00
- 5: C1-Si2-C5-C6 -180°; C6-C7-C8-N9 88°; C7-C8-N9-H25 57° | 1.25

CC(=O)O[C@@H](CCN)[S@@](C)=O

- 1: C1-C2-O4-C5 168°; C2-O4-C5-C6 114°; O4-C5-C6-C7 -69°; C5-C6-C7-N8 -60°; C6-C7-N8-H20 -160° | 0.00
- 2: C1-C2-O4-C5 180°; C2-O4-C5-C6 106°; O4-C5-C6-C7 -67°; C5-C6-C7-N8 -62°; C6-C7-N8-H20 -161°; hydrogen bond N8-H···O3 2.27 Å | 0.38
- 3: C1-C2-O4-C5 169°; C2-O4-C5-C6 116°; O4-C5-C6-C7 -67°; C5-C6-C7-N8 -60°; C6-C7-N8-H20 67° | 0.63
- 4: C1-C2-O4-C5 -175°; C2-O4-C5-C6 113°; O4-C5-C6-C7 -88°; C5-C6-C7-N8 59°; C6-C7-N8-H20 158° | 1.22
- 5: C1-C2-O4-C5 -180°; C2-O4-C5-C6 127°; O4-C5-C6-C7 -70°; C5-C6-C7-N8 178°; C6-C7-N8-H20 65° | 1.42